**Electron affinities of radicals (calculated, isolated molecules, 298.15 K, ±1.9 kJ/mol)**

{"radical": "[O]P(=O)(O)OC=CCC1CC1", "anion": "O=P([O-])(O)OC=CCC1CC1", "electron_affinity_kj_per_mol": 450}
{"radical": "NCC=CC(=O)[CH]S", "anion": "NCC=CC(=O)[CH-]S", "electron_affinity_kj_per_mol": 190}
{"radical": "NCC=CC(=O)C[S]", "anion": "NCC=CC(=O)C[S-]", "electron_affinity_kj_per_mol": 250}
{"radical": "[CH2]C(=O)CC(C)=O", "anion": "[CH2-]C(=O)CC(C)=O", "electron_affinity_kj_per_mol": 217}
{"radical": "CC(=O)[CH]C(C)=O", "anion": "CC(=O)[CH-]C(C)=O", "electron_affinity_kj_per_mol": 268}